Bond lengths and angles of C#C[C@@H]1C=C[C@H](CC=C)C=C1, computed (gas phase, atoms numbered as in the SMILES, hydrogens last)

bond: length (Å)
- C1#C2: 1.206
- C2-C3: 1.470
- C3-C4: 1.506
- C4=C5: 1.332
- C5-C6: 1.498
- C6-C7: 1.544
- C7-C8: 1.496
- C8=C9: 1.332
- C6-C10: 1.498
- C10=C11: 1.331
- C11-C3: 1.506

angle: value (degrees)
- C1-C2-C3: 179.5
- C2-C3-C4: 110.7
- C2-C3-C11: 110.6
- C4-C3-C11: 112.3
- C3-C4-C5: 123.6
- C4-C5-C6: 124.2
- C5-C6-C7: 110.9
- C5-C6-C10: 112.0
- C7-C6-C10: 110.1
- C6-C7-C8: 112.8
- C7-C8-C9: 124.6
- C6-C10-C11: 124.5
- C10-C11-C3: 123.4